Relaxed molecules, calculated positions (bohr). Atoms in the order of the SMILES, hydrogens last

COC[C@@H](C#N)CN

{"atoms": ["C", "O", "C", "C", "C", "N", "C", "N", "H", "H", "H", "H", "H", "H", "H", "H", "H", "H"],
 "positions": [[-3.511, -3.552, 0.954], [-1.088, -2.63, 0.324], [-1.236, -0.338, -1.006], [1.455, 0.489, -1.611], [1.363, 2.881, -3.002], [1.281, 4.822, -4.002], [3.119, 0.786, 0.765], [2.283, 2.631, 2.606], [-3.25, -5.325, 1.952], [-4.645, -3.877, -0.742], [-4.513, -2.219, 2.178], [-2.314, -0.573, -2.757], [-2.189, 1.109, 0.129], [2.315, -0.933, -2.837], [3.22, -1.052, 1.677], [5.019, 1.289, 0.151], [0.621, 2.13, 3.394], [2.071, 4.362, 1.823]]}

CN(C)[C@@H](C#N)CC(F)(F)F

{"atoms": ["C", "N", "C", "C", "C", "N", "C", "C", "F", "F", "F", "H", "H", "H", "H", "H", "H", "H", "H", "H"],
 "positions": [[3.629, 1.617, -1.204], [1.168, 0.396, -1.108], [-0.575, 1.569, -2.886], [0.218, 0.301, 1.456], [-0.39, 2.853, 2.471], [-0.847, 4.887, 3.133], [-2.103, -1.387, 1.779], [-1.663, -4.081, 0.948], [-1.689, -4.355, -1.555], [0.544, -4.979, 1.798], [-3.484, -5.577, 1.87], [4.362, 1.483, -3.119], [4.931, 0.645, 0.06], [3.55, 3.621, -0.668], [0.272, 1.504, -4.757], [-0.984, 3.548, -2.416], [-2.339, 0.519, -2.964], [1.728, -0.463, 2.633], [-2.608, -1.443, 3.772], [-3.723, -0.661, 0.747]]}